Proton affinities, calculated (gas phase, 298.15 K, ±0.5 kcal/mol)

**NS(=O)(=O)c1ncc(N(Cc2cncnc2)C(F)(F)F)s1**

| ion formed | atom | proton affinity (kcal/mol) |
| --- | --- | --- |
| NS(=O)(=O)c1ncc(N(Cc2cnc[nH+]c2)C(F)(F)F)s1 | N | 216.2 |
| NS(=O)(=O)c1[nH+]cc(N(Cc2cncnc2)C(F)(F)F)s1 | N | 209.7 |
| NS(=O)(=[OH+])c1ncc(N(Cc2cncnc2)C(F)(F)F)s1 | O | 190.8 |
| NS(=O)(=O)c1ncc([NH+](Cc2cncnc2)C(F)(F)F)s1 | N | 186.6 |

**Nc1[nH]ncc1B(O)O**

| ion formed | atom | proton affinity (kcal/mol) |
| --- | --- | --- |
| Nc1[nH][nH+]cc1B(O)O | N | 228.4 |
| [NH3+]c1[nH]ncc1B(O)O | N | 207.1 |
| Nc1[nH]ncc1B(O)[OH2+] | O | 187.9 |

**NC(O)n1nnc(O)n1**

| ion formed | atom | proton affinity (kcal/mol) |
| --- | --- | --- |
| NC(O)n1n[nH+]c(O)n1 | N | 210.3 |
| NC(O)n1nnc(O)[nH+]1 | N | 202.2 |
| [NH3+]C(O)n1nnc(O)n1 | N | 201.3 |
| NC(O)n1nc(O)n[nH+]1 | N | 200.7 |
| NC(O)n1nnc([OH2+])n1 | O | 161.3 |

**O=C(O)C1CCCC(CO)C1**

| ion formed | atom | proton affinity (kcal/mol) |
| --- | --- | --- |
| OCC1CCCC(C(O)=[OH+])C1 | O | 211.6 |

**CCOc1ccccc1S(N)(=O)=O**

| ion formed | atom | proton affinity (kcal/mol) |
| --- | --- | --- |
| CCOc1ccccc1S(N)(=O)=[OH+] | O | 203.1 |
| CC[OH+]c1ccccc1S(N)(=O)=O | O | 202.3 |